Conformers (calculated, isolated molecules, atoms numbered as in the SMILES, hydrogens last, ±0.004 eV)

CCOB(O)[C@@]1(C(C)C)CCCC[C@@H]1CNc1cn[nH]n1

conformer,shape,ΔE (eV)
1,C1-C2-O3-B4 -178°; C2-O3-B4-O5 0°; O3-B4-O5-H27 0°; O3-B4-C6-C7 91°; B4-C6-C7-C8 -56°; B4 on C6 axial; C7 on C6 equatorial; C15 on C14 axial,0.000
2,C1-C2-O3-B4 178°; C2-O3-B4-O5 -1°; O3-B4-O5-H27 0°; O3-B4-C6-C7 -82°; B4-C6-C7-C8 -74°; B4 on C6 axial; C7 on C6 equatorial; C15 on C14 axial,0.109
3,C1-C2-O3-B4 -180°; C2-O3-B4-O5 0°; O3-B4-O5-H27 0°; O3-B4-C6-C7 92°; B4-C6-C7-C8 -59°; B4 on C6 axial; C7 on C6 equatorial; C15 on C14 axial,0.124
4,C1-C2-O3-B4 84°; C2-O3-B4-O5 1°; O3-B4-O5-H27 -3°; O3-B4-C6-C7 76°; B4-C6-C7-C8 36°; B4 on C6 axial; C7 on C6 equatorial; C15 on C14 axial,0.138
5,C1-C2-O3-B4 179°; C2-O3-B4-O5 2°; O3-B4-O5-H27 -1°; O3-B4-C6-C7 124°; B4-C6-C7-C8 -39°; B4 on C6 equatorial; C7 on C6 axial; C15 on C14 equatorial,0.144

CCOB(O)[C@@]1(C(C)C)CCCC[C@H]1CNc1cn[nH]n1

conformer,shape,ΔE (eV)
1,C1-C2-O3-B4 86°; C2-O3-B4-O5 -9°; O3-B4-O5-H27 180°; O3-B4-C6-C7 61°; B4-C6-C7-C8 -77°; B4 on C6 equatorial; C7 on C6 axial; C15 on C14 axial,0.000
2,C1-C2-O3-B4 84°; C2-O3-B4-O5 -3°; O3-B4-O5-H27 -175°; O3-B4-C6-C7 -116°; B4-C6-C7-C8 -77°; B4 on C6 equatorial; C7 on C6 axial; C15 on C14 axial,0.076
3,C1-C2-O3-B4 -90°; C2-O3-B4-O5 10°; O3-B4-O5-H27 -4°; O3-B4-C6-C7 -117°; B4-C6-C7-C8 -78°; B4 on C6 equatorial; C7 on C6 axial; C15 on C14 axial,0.101
4,C1-C2-O3-B4 180°; C2-O3-B4-O5 0°; O3-B4-O5-H27 0°; O3-B4-C6-C7 -111°; B4-C6-C7-C8 -78°; B4 on C6 equatorial; C7 on C6 axial; C15 on C14 axial,0.160
5,C1-C2-O3-B4 -161°; C2-O3-B4-O5 -5°; O3-B4-O5-H27 -180°; O3-B4-C6-C7 38°; B4-C6-C7-C8 54°,0.303

CCOB(O)[C@@H]1c2nncnc2C[C@@H]1C

conformer,shape,ΔE (eV)
1,C1-C2-O3-B4 131°; C2-O3-B4-O5 0°; O3-B4-O5-H21 180°; O3-B4-C6-C7 165°; hydrogen bond O5-H···N8 1.98 Å,0.000
2,C1-C2-O3-B4 82°; C2-O3-B4-O5 -175°; O3-B4-O5-H21 2°; O3-B4-C6-C7 -118°,0.189
3,C1-C2-O3-B4 177°; C2-O3-B4-O5 1°; O3-B4-O5-H21 -1°; O3-B4-C6-C7 39°,0.262
4,C1-C2-O3-B4 -175°; C2-O3-B4-O5 -1°; O3-B4-O5-H21 1°; O3-B4-C6-C7 -131°,0.276
5,C1-C2-O3-B4 -173°; C2-O3-B4-O5 -179°; O3-B4-O5-H21 3°; O3-B4-C6-C7 -154°,0.313

CCOB(O)CS(=O)(=O)c1nnon1

conformer,shape,ΔE (eV)
1,C1-C2-O3-B4 -86°; C2-O3-B4-O5 -2°; O3-B4-O5-H20 -178°; O3-B4-C6-S7 151°; B4-C6-S7-O8 -179°; hydrogen bond O5-H···O9 1.99 Å,0.000
2,C1-C2-O3-B4 -174°; C2-O3-B4-O5 -5°; O3-B4-O5-H20 1°; O3-B4-C6-S7 -52°; B4-C6-S7-O8 180°,0.154
3,C1-C2-O3-B4 179°; C2-O3-B4-O5 2°; O3-B4-O5-H20 -3°; O3-B4-C6-S7 116°; B4-C6-S7-O8 -44°,0.171
4,C1-C2-O3-B4 -87°; C2-O3-B4-O5 3°; O3-B4-O5-H20 -1°; O3-B4-C6-S7 58°; B4-C6-S7-O8 46°,0.174